Bonds broken and formed, calculated (gas phase, 298.15 K, bond dissociation enthalpies in kcal/mol, ±0.5 kcal/mol):

COCC=CCB(O)O + OO → OC=CCB(O)O + COCO; broken C-C in COCC=CCB(O)O 100.0, O-O in OO 50.1; formed C-O in OC=CCB(O)O 108.2, C-O in COCO 97.7; ΔH 150.1 - 205.9 = -55.8 kcal/mol

COCC=CCBr + O → CO + OCC=CCBr; broken C-O in COCC=CCBr 84.2, O-H in O 118.6; formed C-O in CO 91.8, O-H in OCC=CCBr 105.9; ΔH 202.8 - 197.7 = 5.1 kcal/mol

COCC=CCC=O + N → CON + CC=CCC=O; broken O-C in COCC=CCC=O 70.7, N-H in N 107.2; formed O-N in CON 55.3, C-H in CC=CCC=O 87.4; ΔH 177.9 - 142.7 = 35.2 kcal/mol